## Computed proton affinities (gas phase, 298.15 K, ±0.5 kcal/mol)

### N#CCC([SiH3])CC=O

ion formed	atom	proton affinity (kcal/mol)
N#CCC([SiH3])CC=[OH+]	O	191.4
[NH+]#CCC([SiH3])CC=O	N	191.0

### N#CCCC(F)CC=O

ion formed	atom	proton affinity (kcal/mol)
N#CCCC(F)CC=[OH+]	O	195.5
[NH+]#CCCC(F)CC=O	N	192.4